Geometry (calculated, gas phase, Å, at the energy minimum)

**O=S(=O)(c1ccccc1)[C@H]1CC[C@H]2CCCCC[C@H]2C1, C17H24O2S**

44
O=S(=O)(c1ccccc1)[C@H]1CC[C@H]2CCCCC[C@H]2C1
H -1.2134 -1.3605 -1.9761
H -5.1802 0.5411 -0.0871
S 2.9966 -0.3898 -1.3539
C -3.4585 -0.0024 1.0582
C -2.1507 0.5328 -1.7945
C -3.6074 0.1667 -1.5043
H 1.3965 -1.5571 -2.4225
H -2.0139 0.6603 -2.8705
H -1.8828 -1.8729 0.1118
H -1.6180 -0.2559 2.1060
H -1.5517 1.0259 0.9233
C 2.7344 1.7627 0.3098
C 3.5274 0.3291 2.5695
H -0.0407 -2.0554 1.5495
H -3.9104 1.7458 -0.1000
H 3.7994 -1.3327 1.2185
H -3.7415 -0.9172 -1.5768
H -1.9341 1.5092 -1.3489
C 0.9995 -2.0298 -0.3412
C 3.4946 -0.3024 1.3319
H 0.4754 -2.8809 -0.7803
H -3.7889 -1.0449 1.1090
H 2.4626 2.3058 -0.5840
H -4.2403 0.6048 -2.2779
H 3.1843 2.1534 3.6439
C 1.3307 -1.0336 -1.4642
H 0.3635 0.5651 -2.5370
C -1.1082 -0.4813 -1.3300
C -1.2587 -0.9736 0.1340
C -4.0974 0.6686 -0.1502
H 2.5051 3.4286 1.6387
O 3.8931 -1.5107 -1.3124
C 2.7704 2.3848 1.5522
C -1.9313 0.0129 1.0935
C 3.1576 1.6663 2.6794
H 0.6073 -0.4929 1.1102
C 3.0838 0.4186 0.2145
C 0.2931 0.0842 -1.5624
H -3.8380 0.4828 1.9602
H 1.9148 -2.4292 0.0947
H 3.8478 -0.2182 3.4443
H 0.4888 0.8569 -0.8134
C 0.1087 -1.3790 0.7065
O 3.1305 0.6140 -2.3721

Rotational constants (GHz): 0.513, 0.214, 0.184

**CCO[C@H]1C[C@@H](C(F)(F)F)Cc2onnc21, C9H11F3N2O2**

27
CCO[C@H]1C[C@@H](C(F)(F)F)Cc2onnc21
N -0.7905 -3.3905 -0.1126
C -0.0253 0.0573 0.6619
H -0.5836 -0.3953 -2.9262
F -1.4103 3.2799 -1.7346
C -0.4469 -1.2631 0.0972
H 3.4508 -0.9635 2.2791
C -1.2713 0.9549 -1.3702
C -1.3175 -0.3859 -2.1179
C -0.9925 -1.4390 -1.1278
C 2.8124 -0.3780 2.9370
O 1.2829 0.0492 1.1820
H 2.9238 -0.7540 3.9528
H -2.1701 1.0481 -0.7557
C -0.0298 1.0709 -0.4820
O -1.2313 -2.7289 -1.3272
H -2.2976 -0.5584 -2.5587
F -0.2596 2.1353 -3.1511
C -1.3349 2.0984 -2.3546
N -0.3596 -2.5139 0.6695
H 1.0355 -1.5211 2.5096
H -0.7265 0.3696 1.4467
H 0.0492 2.0728 -0.0657
H 3.1441 0.6580 2.9101
F -2.4096 1.9976 -3.1473
H 0.8653 0.8875 -1.0786
C 1.3731 -0.4832 2.5006
H 0.7197 0.0950 3.1636

Rotational constants (GHz): 0.754, 0.342, 0.251

**C1CCN(CCN2CC[C@H]3CCCN[C@@]34NCCC[C@@H]24)CC1, C18H34N4**

56
C1CCN(CCN2CC[C@H]3CCCN[C@@]34NCCC[C@@H]24)CC1
C -0.2953 1.3636 1.1398
C -1.5412 0.5106 3.1622
H -0.7540 -4.5395 -0.7744
H 2.6701 0.6577 1.8315
H 3.2267 -0.0511 -0.7330
H -1.4669 -2.9339 -0.6184
H 0.9706 4.4257 1.5451
H 1.0413 2.3568 2.3246
H -1.6763 -0.3589 3.8103
H -3.6045 1.1684 3.2108
C 1.9929 -0.2049 1.7152
H -2.4691 -4.0819 -2.5718
H 0.9387 -2.7882 -0.3247
N -1.5978 1.6020 0.5310
C -0.8348 -3.5613 -1.2511
H 2.1261 1.9400 -1.3011
H 0.6027 -2.3553 -3.9490
H -3.5415 2.2017 0.9214
C -0.0576 -1.7282 -3.3205
C -2.6294 2.0041 1.4851
H -1.5217 2.2810 -0.2139
H 1.5947 0.0276 -2.4747
C 1.7501 -0.9379 -1.9879
C 2.3671 -0.7306 -0.6092
C -1.4580 -2.3180 -3.3147
C -0.4625 0.2068 2.1297
H 1.1199 0.5517 3.5602
C 1.6439 2.1260 -0.3409
H -0.0685 -0.7297 -3.7618
C -1.4569 -3.6811 -2.6355
H -2.1185 -1.6391 -2.7711
H 2.6113 -1.0921 1.8538
H -0.7900 -0.6378 1.5205
N 1.4168 -0.2727 0.3837
C 0.3053 3.7383 1.0230
H 2.4451 2.2083 0.3995
H 1.4934 4.2542 -0.7205
H 0.7688 -1.1327 3.2510
C 0.7094 0.9571 0.0122
C 0.8728 -0.1600 2.7685
H 0.0559 3.3419 -1.1106
H 0.1063 0.7085 -0.8639
C 0.8644 3.4314 -0.3796
H -2.3601 2.9161 2.0324
C 0.5428 -2.9230 -1.3294
H -0.6616 4.2400 0.9438
N 0.4697 -1.6185 -1.9690
C -2.8531 0.8744 2.4763
H -1.2148 1.3416 3.7909
H 2.4918 -1.4818 -2.6003
H -0.8700 -4.3830 -3.2360
H -3.2360 0.0061 1.9349
H 2.7796 -1.6740 -0.2465
H -1.8265 -2.3931 -4.3389
N 0.1584 2.5578 1.8739
H 1.2302 -3.5913 -1.8828

Rotational constants (GHz): 0.418, 0.204, 0.184

**nitrosooxybenzene (O=NOc1ccccc1), C6H5NO2**

14
O=NOc1ccccc1
C 0.8086 0.6356 -0.4200
C -0.0827 0.8031 -1.4742
N 2.5220 -0.7522 1.3687
H 0.2369 1.3289 -2.3622
C -1.3810 0.3142 -1.3832
C 0.3870 -0.0465 0.7132
H -1.1972 -1.0668 1.7176
O 3.2341 -0.8570 2.2804
O 1.2258 -0.2196 1.8007
C -1.7907 -0.3529 -0.2332
H 1.8120 1.0312 -0.4701
H -2.0712 0.4575 -2.2015
C -0.9042 -0.5442 0.8190
H -2.7995 -0.7312 -0.1551

Rotational constants (GHz): 4.957, 1.002, 0.857

**O=C[C@H]1CCCC[C@H](CCO)[C@H](/C=C(\F)c2nn[nH]n2)C1, C14H21FN4O2**

42
O=C[C@H]1CCCC[C@H](CCO)[C@H](/C=C(\F)c2nn[nH]n2)C1
C -0.4274 0.2706 -0.7514
C -0.1091 0.0970 0.7468
C -0.9039 -1.8596 -2.1489
H -0.5212 1.2882 -3.2821
H 0.6420 -0.4356 -2.4858
H -0.5145 3.5791 -3.7294
O -0.0536 3.2814 -2.9443
H 0.9106 -1.4172 -1.0797
H -2.4526 -0.4551 2.9897
H -2.9411 -1.1158 -0.6157
N 5.0156 2.2155 2.8001
C 3.2477 1.4788 2.1013
H -2.0318 -2.5932 1.8420
F 1.0306 2.0773 2.5283
H -0.2017 -1.2848 2.3687
H -1.7091 2.1868 -2.3265
H -1.5162 0.2687 -0.8382
H -1.6638 -1.3007 -2.7049
H -0.1458 2.4003 -0.4737
H -0.6768 0.8586 1.2876
C 1.8330 1.2492 1.8411
C -1.6173 -2.7493 -1.1288
H -2.2152 -3.4628 -1.6982
H -0.4124 -2.5116 -2.8748
N 4.2400 0.7552 1.5209
C 1.3469 0.3312 1.0122
C 0.1343 -0.8707 -1.6224
C -0.6380 2.0597 -2.5138
H 2.0841 -0.2842 0.5116
N 3.7130 2.4136 2.9197
N 5.3597 1.2422 1.9800
H -0.8847 -3.3499 -0.5824
O -3.7231 -0.0588 1.4878
C 0.0508 1.6413 -1.2344
H 1.1304 1.6290 -1.4008
H 5.6969 2.7662 3.2941
C -1.9614 -1.6907 1.2215
C -2.7833 -0.6572 1.9524
H -3.4289 -2.6418 0.0290
C -0.4819 -1.2791 1.3119
H 0.1299 -2.0507 0.8426
C -2.5507 -2.0210 -0.1532

Rotational constants (GHz): 0.397, 0.171, 0.151